Heats of reaction (computed, isolated molecules, 298.15 K, from a machine-learned potential, ±3 kJ/mol)

| reaction | type | heat of reaction (kJ/mol) | Gibbs energy of reaction (kJ/mol) |
| --- | --- | --- | --- |
| C=CCC1NC(=O)C1C1CCC1 + Br → CC(Br)CC1NC(=O)C1C1CCC1 | addition of hydrogen bromide to the C=C bond | -82 | -34 |
| C=CCC1NC(=O)C1C1CCC1 + Br → O=C1NC(CCCBr)C1C1CCC1 | addition of hydrogen bromide to the C=C bond | -68 | -20 |
| C=CCC1NC(=O)C1C1CCC1 + [H][H] → C=CCC1NC(=O)C1CCCC | opening of the four-membered ring with hydrogen | -139 | -109 |
| C=CCC1NC(=O)C1C1CCC1 + C → C=C + CCC1NC(=O)C1C1CCC1 | exchange of groups with methane | 22 | 18 |
| C=CCC1NC(=O)C1C1CCC1 + C → C=CC + CC1NC(=O)C1C1CCC1 | exchange of groups with methane | 12 | 4 |
| C=CCC1NC(=O)C1C1CCC1 + BrBr → O=C1NC(CC(Br)CBr)C1C1CCC1 | addition of bromine to the C=C bond | -122 | -71 |
| C=CCC1NC(=O)C1C1CCC1 + ClCl → C=CC(Cl)C1NC(=O)C1C1CCC1 + Cl | chlorination of a saturated carbon | -125 | -122 |
| C=CCC1NC(=O)C1C1CCC1 + [H][H] → CCCC1NC(=O)C1C1CCC1 | hydrogenation of the C=C bond | -125 | -89 |
| CC(=O)C1CCC(Br)C1 + C#N → CC(O)(C#N)C1CCC(Br)C1 | addition of hydrogen cyanide to the carbonyl group | -47 | 3 |
| CC(=O)C1CCC(Br)C1 + [H][H] → CC(O)C1CCC(Br)C1 | hydrogenation of the C=O bond | -56 | -17 |
| CC(=O)C1CCC(Br)C1 + ClCl → CC(=O)C1CCC(Br)C1Cl + Cl | chlorination of a saturated carbon | -123 | -121 |
| CC(=O)C1CCC(Br)C1 + O → CC(O)(O)C1CCC(Br)C1 | hydration of the carbonyl group | -23 | 28 |
| CC(=O)C1CCC(Br)C1 + CN → CN=C(C)C1CCC(Br)C1 + O | imine formation with methylamine | 0 | 5 |
| CC(=O)C1CCC(Br)C1 + C → CC1CCC(Br)C1 + CC=O | exchange of groups with methane | 42 | 33 |
| CC(=O)C1CCC(Br)C1 + Cl → CC(=O)C1CCC(Cl)C1 + Br | exchange of bromine for chlorine | 8 | 8 |
| CC(=O)C1CCC(Br)C1 → CC(=O)C1CC=CC1 + Br | loss of hydrogen bromide | 73 | 26 |